Computed vibrations (gas phase, harmonic)

N[C@@H]1C[C@@H](Cl)SN[C@@](O)(Br)[C@H]1O, C5H10BrClN2O2S

Frequencies (harmonic, cm-1): 48, 74, 104, 156, 197, 212, 234, 260, 267, 307, 314, 342, 371, 386, 410, 438, 465, 505, 544, 553, 584, 613, 638, 695, 739, 856, 900, 916, 958, 1001, 1049, 1092, 1119, 1137, 1164, 1180, 1200, 1218, 1257, 1277, 1288, 1334, 1341, 1406, 1412, 1426, 1439, 1456, 1477, 1647, 3001, 3054, 3058, 3101, 3115, 3509, 3573, 3599, 3699, 3768
Zero-point energy: 4.556 eV
Entropy at 298.15 K (vibrations below 60 cm^-1 counted as 60): 469.9 J/(mol K)
Rotational constants (GHz): 0.762, 0.416, 0.351

N[C@@H]1C[C@@H](Cl)SN[C@](O)(Br)[C@H]1O, C5H10BrClN2O2S

Frequencies (harmonic, cm-1): 61, 80, 95, 113, 160, 222, 256, 270, 289, 294, 314, 352, 387, 397, 408, 463, 476, 515, 562, 605, 625, 694, 718, 731, 747, 841, 880, 893, 956, 984, 1012, 1100, 1126, 1134, 1167, 1186, 1193, 1233, 1248, 1267, 1331, 1345, 1360, 1386, 1421, 1427, 1441, 1469, 1479, 1656, 3022, 3056, 3077, 3088, 3091, 3502, 3567, 3590, 3602, 3689
Zero-point energy: 4.566 eV
Entropy at 298.15 K (vibrations below 60 cm^-1 counted as 60): 470.3 J/(mol K)
Rotational constants (GHz): 0.816, 0.389, 0.309